# Reaction enthalpies from bond strengths, calculated (gas phase, 298.15 K, bond dissociation enthalpies in kJ/mol, machine-learned potential, ±1.9 kJ/mol)

CC(CCCl)C(=O)O + hydrogen ([H][H]) → CCC(C)C(=O)O + hydrogen chloride (Cl)
Broken: C-Cl in CC(CCCl)C(=O)O 358.5, H-H in hydrogen ([H][H]) 435.4
Formed: C-H in CCC(C)C(=O)O 425.4, Cl-H in hydrogen chloride (Cl) 431.1
ΔH = 793.9 - 856.5 = -62.6 kJ/mol